# Bonds broken and formed (calculated, gas phase, 298.15 K, bond dissociation enthalpies in kJ/mol, machine-learned potential, ±2 kJ/mol)

CC(C)(C)c1ccc(S(C)(=O)=O)o1 + [H][H] -> CS(=O)(=O)c1ccco1 + CC(C)C; broken C-C in CC(C)(C)c1ccc(S(C)(=O)=O)o1 464.8, H-H in [H][H] 435.4; formed C-H in CS(=O)(=O)c1ccco1 502.9, C-H in CC(C)C 404.9; ΔH 900.2 - 907.8 = -7.6 kJ/mol

CC(C)(C)c1ccco1 + BrBr -> CBr + CC(C)(Br)c1ccco1; broken C-C in CC(C)(C)c1ccco1 307.4, Br-Br in BrBr 192.5; formed C-Br in CBr 293.5, C-Br in CC(C)(Br)c1ccco1 221.8; ΔH 499.9 - 515.3 = -15.4 kJ/mol